## Deprotonation enthalpies (calculated, isolated molecules, 298.15 K, from a machine-learned potential, ±1.9 kJ/mol)

### NC(=O)C=CCOO

ion formed	atom	deprotonation enthalpy (kJ/mol)
[NH-]C(=O)C=CCOO	N	1468
NC(=O)C=CCO[O-]	O	1505

### NCC=CCOO

ion formed	atom	deprotonation enthalpy (kJ/mol)
NCC=CCO[O-]	O	1546

### Nc1ccc(C=CCOO)cc1

ion formed	atom	deprotonation enthalpy (kJ/mol)
[NH-]c1ccc(C=CCOO)cc1	N	1478
Nc1ccc(C=CCO[O-])cc1	O	1539